Bonds broken and formed, computed (isolated molecules, 298.15 K, bond dissociation enthalpies in kJ/mol, machine-learned potential, ±2 kJ/mol):

CC(=O)COC(=O)CO + [H][H] → C + O=CCOC(=O)CO; broken C-C in CC(=O)COC(=O)CO 359.7, H-H in [H][H] 435.4; formed C-H in C 438.0, C-H in O=CCOC(=O)CO 375.8; ΔH 795.1 - 813.8 = -18.7 kJ/mol